# Reaction enthalpies from bond strengths (computed, gas phase, 298.15 K, bond dissociation enthalpies in kcal/mol, machine-learned potential, ±0.5 kcal/mol)

COCCSC(=O)CS + CCl → CSC(=O)CS + COCCCl: ΔH -0.2 kcal/mol
  broken: S-C in COCCSC(=O)CS 75.5, C-Cl in CCl 83.6
  formed: S-C in CSC(=O)CS 74.5, C-Cl in COCCCl 84.8